Bond lengths and angles of CCc1ccnnc1N(C)C[C@H]1C[C@H]2C[C@@H](CC)CCS[C@@H]2C1 (calculated, isolated molecules, atoms numbered as in the SMILES, hydrogens last)

bond	length (Å)
C1-C2	1.524
C2-C3	1.506
C3:C4	1.375
C4:C5	1.397
C5:N6	1.322
N6:N7	1.334
N7:C8	1.334
C8-N9	1.396
N9-C10	1.456
N9-C11	1.462
C11-C12	1.528
C12-C13	1.544
C13-C14	1.527
C14-C15	1.522
C15-C16	1.537
C16-C17	1.531
C17-C18	1.523
C16-C19	1.533
C19-C20	1.527
C20-S21	1.811
S21-C22	1.801
C22-C23	1.528
C8:C3	1.421
C23-C12	1.552
C22-C14	1.524
C1-H24	1.089
C1-H25	1.089
C1-H26	1.089
C2-H27	1.093
C2-H28	1.091
C4-H29	1.081
C5-H30	1.081
C10-H31	1.090
C10-H32	1.086
C10-H33	1.091
C11-H34	1.088
C11-H35	1.093
C12-H36	1.090
C13-H37	1.090
C13-H38	1.096
C14-H39	1.097
C15-H40	1.094
C15-H41	1.096
C16-H42	1.095
C17-H43	1.092
C17-H44	1.095
C18-H45	1.091
C18-H46	1.089
C18-H47	1.089
C19-H48	1.097
C19-H49	1.091
C20-H50	1.090
C20-H51	1.091
C22-H52	1.097
C23-H53	1.091
C23-H54	1.089

angle	value (degrees)
C1-C2-C3	114.2
C2-C3-C4	122.4
C2-C3-C8	122.5
C4-C3-C8	114.9
C3-C4-C5	119.2
C4-C5-N6	123.1
C5-N6-N7	118.8
N6-N7-C8	121.0
N7-C8-N9	116.0
N7-C8-C3	122.8
N9-C8-C3	121.1
C8-N9-C10	115.5
C8-N9-C11	117.9
C10-N9-C11	113.1